## Conformers (computed, gas phase, atoms numbered as in the SMILES, hydrogens last, ±0.004 eV)

### COC(=O)[C@@]1(C(=O)O)CN[C@@H](OC(=O)c2ccncn2)O1

conformer  shape                                                                                                                       ΔE (eV)
1          C1-O2-C3-O4 -1°; O2-C3-C5-C6 -56°; C3-C5-C6-O7 139°; C5-C6-O8-H25 -176°; N10-C11-O12-C13 -177°                              0.000
2          C1-O2-C3-O4 -2°; O2-C3-C5-C6 66°; C3-C5-C6-O7 50°; C5-C6-O8-H25 5°; N10-C11-O12-C13 -165°; hydrogen bond O8-H···O21 1.95 Å  0.003
3          C1-O2-C3-O4 -1°; O2-C3-C5-C6 55°; C3-C5-C6-O7 62°; C5-C6-O8-H25 0°; N10-C11-O12-C13 -72°; hydrogen bond O8-H···O21 1.94 Å   0.012
4          C1-O2-C3-O4 0°; O2-C3-C5-C6 76°; C3-C5-C6-O7 16°; C5-C6-O8-H25 -177°; N10-C11-O12-C13 -88°                                  0.064

### COC(=O)[C@@]1(C(=O)O)CN[C@H](OC(=O)c2ccncn2)O1

conformer  shape                                                                                                                        ΔE (eV)
1          C1-O2-C3-O4 1°; O2-C3-C5-C6 50°; C3-C5-C6-O7 58°; C5-C6-O8-H25 -5°; N10-C11-O12-C13 70°; hydrogen bond O8-H···O21 2.17 Å     0.000
2          C1-O2-C3-O4 0°; O2-C3-C5-C6 59°; C3-C5-C6-O7 67°; C5-C6-O8-H25 2°; N10-C11-O12-C13 173°; hydrogen bond O8-H···O21 1.95 Å     0.001
3          C1-O2-C3-O4 0°; O2-C3-C5-C6 45°; C3-C5-C6-O7 49°; C5-C6-O8-H25 -178°; N10-C11-O12-C13 170°                                   0.044
4          C1-O2-C3-O4 1°; O2-C3-C5-C6 172°; C3-C5-C6-O7 99°; C5-C6-O8-H25 178°; N10-C11-O12-C13 88°                                    0.049
5          C1-O2-C3-O4 1°; O2-C3-C5-C6 162°; C3-C5-C6-O7 -166°; C5-C6-O8-H25 -8°; N10-C11-O12-C13 164°; hydrogen bond O8-H···O4 1.72 Å  0.075